**Geometry and vibrations (calculated, isolated molecules, Å, at the energy minimum)**

CC[C@@H]1C[C@@H](CN)C[C@](Br)(CCO)[C@@]1(F)[C@@H](C(=O)O)[Si](C)(C)C, C16H31BrFNO3Si:

54
CC[C@@H]1C[C@@H](CN)C[C@](Br)(CCO)[C@@]1(F)[C@@H](C(=O)O)[Si](C)(C)C
H 3.08 1.62 0.25
H 0.88 1.11 -2.78
H 3.53 -0.97 -0.65
C -1.00 -0.80 0.49
H -0.94 -3.59 1.98
H -3.41 2.26 1.85
O -2.80 0.20 -1.99
C 1.32 0.43 0.51
H -2.80 2.12 0.19
H 3.07 1.53 -2.29
H -1.38 -1.75 -2.18
C 0.06 0.03 -0.27
C -1.75 0.19 -2.94
C 2.65 0.74 -1.66
C 1.42 0.23 -2.42
H 3.50 -1.72 -2.86
H 5.06 -1.33 -2.63
H 1.65 2.27 -0.53
C -2.17 -0.24 3.35
H 0.15 0.62 2.31
H 1.73 -0.32 -3.32
H -3.07 0.10 3.86
H -1.68 2.45 1.51
H 1.85 -0.50 0.73
H -3.33 0.99 -2.13
C -3.97 -0.81 1.01
H -0.33 -1.31 -3.50
H -1.33 0.31 3.78
H -4.15 -0.68 -0.06
O -1.31 -2.95 1.35
C -0.47 -1.89 1.36
H 3.04 1.57 2.41
C -2.58 1.90 1.23
Br 1.19 -2.40 -1.30
H -4.83 -0.42 1.56
C 0.99 1.11 1.84
H -1.25 1.16 -2.98
C 2.20 1.35 -0.34
H -2.15 -0.02 -3.94
C 3.78 -0.27 -1.46
F -0.56 1.25 -0.64
H -3.89 -1.88 1.21
Si -2.41 0.07 1.52
N 4.13 -0.94 -2.71
H 2.42 0.04 3.04
H -1.62 -1.28 -0.26
C 0.41 -0.61 -1.65
H 4.65 0.30 -1.12
H 1.90 1.57 3.75
C -0.78 -0.93 -2.58
O 0.50 -1.88 2.08
C 2.16 1.07 2.81
H -2.03 -1.29 3.58
H 0.69 2.15 1.64

Harmonic vibrations (cm^-1): 44, 51, 61, 73, 81, 93, 102, 104, 114, 121, 128, 140, 157, 161, 165, 173, 180, 186, 192, 202, 203, 213, 216, 227, 238, 247, 251, 262, 268, 297, 306, 314, 318, 326, 341, 381, 396, 425, 441, 477, 484, 539, 565, 616, 632, 651, 667, 688, 691, 697, 703, 708, 736, 775, 783, 790, 813, 838, 858, 867, 872, 874, 877, 883, 919, 931, 941, 950, 985, 996, 1014, 1034, 1050, 1063, 1085, 1100, 1104, 1112, 1127, 1137, 1140, 1162, 1176, 1180, 1198, 1215, 1234, 1262, 1274, 1283, 1286, 1290, 1299, 1299, 1317, 1331, 1335, 1343, 1350, 1360, 1377, 1381, 1395, 1399, 1403, 1414, 1418, 1437, 1454, 1456, 1458, 1463, 1466, 1472, 1478, 1483, 1486, 1491, 1496, 1510, 1511, 1513, 1523, 1665, 1794, 3021, 3023, 3028, 3029, 3030, 3033, 3036, 3038, 3039, 3044, 3056, 3071, 3079, 3082, 3091, 3098, 3102, 3106, 3108, 3109, 3112, 3116, 3119, 3126, 3129, 3144, 3146, 3501, 3585, 3766, 3849
Zero-point energy: 1213.8 kJ/mol
Entropy at 298.15 K (vibrations below 60 cm^-1 counted as 60): 752.9 J/(mol K)
Rotational constants (GHz): 0.288, 0.176, 0.165

COCC(=O)CC(=O)c1ccc(N)cc1, C11H13NO3:

28
COCC(=O)CC(=O)c1ccc(N)cc1
C 1.13 3.07 0.34
C -1.81 -2.41 0.82
H -1.00 -1.91 -3.48
H 0.24 -1.98 0.38
H 0.93 4.11 0.11
H -2.53 -1.24 -2.85
O -1.33 -2.26 -1.52
O -2.37 -2.94 1.75
C 2.44 2.67 0.64
C -0.56 -1.58 1.01
C -2.35 -2.54 -0.59
H 4.30 3.33 1.12
H -0.26 -1.64 2.05
N 3.48 3.58 0.59
H -2.75 -3.55 -0.72
C 0.10 2.15 0.34
C -1.85 -2.09 -2.82
H 3.68 1.00 1.17
C 0.33 0.81 0.63
O -1.94 0.25 0.35
C 2.68 1.32 0.94
H -0.91 2.46 0.11
H -3.17 -1.82 -0.68
C 1.64 0.41 0.93
H -2.38 -2.99 -3.15
C -0.81 -0.13 0.63
H 3.22 4.54 0.71
H 1.85 -0.62 1.17

Harmonic vibrations (cm^-1): 17, 33, 54, 90, 96, 106, 127, 181, 207, 252, 273, 283, 330, 354, 381, 416, 448, 468, 487, 518, 530, 553, 598, 629, 647, 737, 782, 828, 829, 844, 850, 940, 972, 996, 1002, 1018, 1027, 1040, 1089, 1145, 1153, 1180, 1188, 1196, 1238, 1238, 1256, 1287, 1321, 1335, 1359, 1363, 1398, 1442, 1470, 1471, 1493, 1501, 1517, 1558, 1626, 1652, 1671, 1725, 1785, 3002, 3009, 3056, 3061, 3065, 3120, 3144, 3176, 3178, 3202, 3209, 3581, 3688
Zero-point energy: 592.7 kJ/mol
Entropy at 298.15 K (vibrations below 60 cm^-1 counted as 60): 512.9 J/(mol K)
Rotational constants (GHz): 1.283, 0.277, 0.262

CN(CO)c1ccc2ccccc2c1, C12H13NO:

27
CN(CO)c1ccc2ccccc2c1
H -0.46 -1.29 -2.92
H -0.76 2.02 2.14
C -0.58 1.44 0.11
C 0.55 -1.45 3.84
H 1.08 -3.04 0.88
C -0.01 0.00 1.98
C 0.90 -2.47 2.93
C 0.81 -2.26 1.58
N -0.35 0.67 -2.19
H -0.18 0.55 4.06
C 0.34 -1.02 1.06
C 0.09 -0.36 -3.10
O -1.54 2.70 -2.55
H 0.63 -1.62 4.90
C -0.29 2.03 -2.65
H -0.11 -0.04 -4.12
H 0.39 2.63 -2.05
H 0.53 -1.59 -1.00
H -0.98 2.37 -0.26
C 0.10 -0.24 3.37
H 1.26 -3.42 3.30
H -2.20 2.11 -2.92
H 1.16 -0.58 -3.01
H 0.06 2.01 -3.68
C -0.47 1.23 1.45
C 0.24 -0.79 -0.33
C -0.21 0.42 -0.82

Harmonic vibrations (cm^-1): 49, 82, 104, 158, 177, 209, 238, 272, 295, 334, 356, 412, 444, 478, 508, 525, 548, 561, 629, 662, 692, 755, 773, 787, 828, 852, 878, 881, 952, 966, 981, 986, 992, 1039, 1055, 1058, 1135, 1150, 1157, 1164, 1188, 1213, 1239, 1273, 1289, 1295, 1350, 1388, 1400, 1411, 1424, 1445, 1472, 1480, 1496, 1514, 1527, 1541, 1555, 1620, 1648, 1680, 2993, 3042, 3082, 3090, 3137, 3170, 3174, 3176, 3191, 3202, 3205, 3215, 3828
Zero-point energy: 592.6 kJ/mol
Entropy at 298.15 K (vibrations below 60 cm^-1 counted as 60): 450.3 J/(mol K)
Rotational constants (GHz): 1.810, 0.391, 0.327

O=CC[C@@H](CF)OC(F)(F)F, C5H6F4O2:

17
O=CC[C@@H](CF)OC(F)(F)F
H -0.36 0.48 2.24
F -2.11 0.37 1.25
H -0.98 -1.16 1.88
H -1.04 1.54 -0.63
C -0.05 -0.17 0.23
C -0.02 1.17 -0.49
H 0.81 3.20 -0.25
H 0.96 -0.48 0.48
C 0.20 -2.00 -1.23
O -0.65 -1.15 -0.65
F 1.14 -1.37 -1.95
F -0.48 -2.79 -2.03
F 0.85 -2.76 -0.34
O 1.40 2.00 1.25
C 0.79 2.21 0.23
H 0.40 1.05 -1.49
C -0.85 -0.15 1.50

Harmonic vibrations (cm^-1): 32, 53, 68, 90, 142, 190, 219, 254, 286, 347, 450, 479, 565, 615, 632, 685, 713, 772, 868, 889, 947, 1007, 1026, 1094, 1137, 1163, 1183, 1228, 1273, 1293, 1329, 1333, 1402, 1416, 1422, 1431, 1465, 1511, 1776, 2955, 3057, 3084, 3093, 3104, 3150
Zero-point energy: 306.4 kJ/mol
Entropy at 298.15 K (vibrations below 60 cm^-1 counted as 60): 438.6 J/(mol K)
Rotational constants (GHz): 1.649, 0.688, 0.580